Computed tautomers (gas phase, 298.15 K, ±0.7 kcal/mol):

tautomer A: tautomer B, ΔH (A to B) (kcal/mol), ΔG (A to B) (kcal/mol)
- C#CCN=C(O)OCC=C: C#CCNC(=O)OCC=C, -18.9, -19.7
- CC(=O)N=CNC(=O)Cc1ccc(Cl)cc1: CC(=O)NC=NC(=O)Cc1ccc(Cl)cc1, -1.1, -0.8
- CC(O)=NC=NC(=O)Cc1ccc(Cl)cc1: CC(=O)NC=NC(=O)Cc1ccc(Cl)cc1, -9.6, -9.8
- CC(=O)N=CNC(O)=Cc1ccc(Cl)cc1: CC(=O)NC=NC(=O)Cc1ccc(Cl)cc1, -13.1, -13.4
- C=C(O)NC=NC(O)=Cc1ccc(Cl)cc1: CC(=O)NC=NC(=O)Cc1ccc(Cl)cc1, -31.2, -32.2
- C=C(O)NCC=CCN: CC(=O)NCC=CCN, -24.5, -24.5
- CC(O)=NCC=CCN: CC(=O)NCC=CCN, -13.1, -12.8